# Electron affinities of radicals, calculated (isolated molecules, 298.15 K, from a machine-learned potential, ±0.5 kcal/mol)

| radical | anion | electron affinity (kcal/mol) |
| --- | --- | --- |
| CCN1CCOC(C[NH])C1 | CCN1CCOC(C[NH-])C1 | 21.1 |
| [CH2]C(=O)NC1CN(CC)CCO1 | [CH2-]C(=O)NC1CN(CC)CCO1 | 37.8 |
| [CH2]C(=O)OC1CN(CC)CCO1 | [CH2-]C(=O)OC1CN(CC)CCO1 | 44.2 |
| CCN1CCOC([O])C1 | CCN1CCOC([O-])C1 | 53.0 |
| CCN1CCOC(C([NH])=O)C1 | CCN1CCOC(C([NH-])=O)C1 | 68.0 |